Computed electron affinities of radicals (isolated molecules, 298.15 K, ±0.5 kcal/mol)

radical,anion,electron affinity (kcal/mol)
C=C[C](C=O)COC,C=C[C-](C=O)COC,49.0
C=CN1CC([N]C(C)=O)CC1=O,C=CN1CC([N-]C(C)=O)CC1=O,75.2
[CH2]C(=O)NC1CC(=O)N(C=C)C1,C=CN1CC(NC([CH2-])=O)CC1=O,45.7
C=CN1CC(NC(C)=O)[CH]C1=O,C=CN1CC(NC(C)=O)[CH-]C1=O,53.6
FC(F)c1cccnc1[S],FC(F)c1cccnc1[S-],69.6
[CH2]S(=O)(=O)c1ccc2ccc(C)cc2n1,[CH2-]S(=O)(=O)c1ccc2ccc(C)cc2n1,56.1
CC(C)c1ccc2cc(C([NH])=O)oc2c1,CC(C)c1ccc2cc(C([NH-])=O)oc2c1,73.5
[CH2]C(=O)Nc1c[nH]c(N(C)C)n1,[CH2-]C(=O)Nc1c[nH]c(N(C)C)n1,35.7
CC(=O)[N]c1c[nH]c(N(C)C)n1,CC(=O)[N-]c1c[nH]c(N(C)C)n1,48.7
CC(=O)NC1=C[N]C(N(C)C)=N1,CC(=O)Nc1c[n-]c(N(C)C)n1,46.0
[C]#CC1CCC1CCO,[C-]#CC1CCC1CCO,76.5
C#CC1CCC1CC[O],C#CC1CCC1CC[O-],48.6
CC(C)CSS[CH]S(C)(=O)=O,CC(C)CSS[CH-]S(C)(=O)=O,64.5
[CH2]S(=O)(=O)CSSCC(C)C,[CH2-]S(=O)(=O)CSSCC(C)C,60.9
C=CCOC(C=C)C[NH],C=CCOC(C=C)C[NH-],21.7
N#C[CH]c1ccncn1,N#C[CH-]c1ccncn1,64.1